Relaxed molecules: calculated positions (pm); atoms in no particular order

H1: at (-20.0, -76.9, -218.6)
C2: at (111.6, 25.7, 55.1)
F3: at (-275.0, -57.2, -211.2)
O4: at (155.0, 17.5, 281.6)
F5: at (-250.9, 44.4, -22.8)
C6: at (-57.0, -1.9, -148.8)
F7: at (-193.1, -162.1, -41.7)
H8: at (-67.3, 92.3, -202.4)
H9: at (225.8, 31.5, 345.8)
C10: at (35.0, 13.2, -37.0)
C11: at (-195.3, -44.7, -104.7)
O12: at (322.7, 75.4, 143.5)
C13: at (208.4, 42.7, 161.1)

Bonds of each atom but hydrogen, with their lengths:
C2: C10 120.4, C13 144.6
F3: C11 133.6
O4: H9 96.6, C13 134.2
F5: C11 133.2
C6: H1 108.9, H8 108.9, C10 145.6, C11 151.3
F7: C11 133.3
C10: C2 120.4, C6 145.6
C11: F3 133.6, F5 133.2, C6 151.3, F7 133.3
O12: C13 120.2
C13: C2 144.6, O4 134.2, O12 120.2

Double bond: O12=C13
Triple bond: C2#C10

SMILES: O=C(O)C#CCC(F)(F)F

Atoms in the order of the SMILES: O12, C13, O4, C2, C10, C6, C11, F3, F7, F5


H1: at (7.6, -112.4, 219.5)
H2: at (130.6, -24.6, 153.3)
O3: at (-92.5, 110.1, 107.8)
S4: at (-137.8, -271.8, 6.6)
C5: at (321.5, 285.7, -4.2)
H6: at (370.7, 377.5, 23.2)
C7: at (-369.7, -176.8, -44.1)
C8: at (-287.5, -65.4, -12.1)
N9: at (50.4, -82.7, 132.7)
C10: at (378.6, 166.5, -38.5)
C11: at (152.5, 112.0, -55.4)
H12: at (485.2, 150.3, -42.9)
H13: at (-339.0, -394.2, -56.7)
C14: at (281.3, 67.1, -68.0)
H15: at (52.8, -56.0, -135.2)
C16: at (27.4, 33.6, -78.8)
C17: at (-43.2, -10.8, 50.3)
C18: at (-301.5, -294.9, -38.3)
H19: at (-320.7, 37.3, -11.6)
S20: at (150.6, 276.9, -6.1)
H21: at (-44.8, 90.9, -136.8)
H22: at (304.7, -33.9, -98.4)
C23: at (-159.0, -101.5, 18.0)
H24: at (-144.1, 86.9, 185.5)
H25: at (-474.3, -169.5, -70.0)

Bonds of each atom but hydrogen, with their lengths:
O3: C17 142.7, H24 96.1
S4: C18 171.3, C23 172.0
C5: H6 107.7, C10 136.5, S20 171.1
C7: C8 142.1, C18 136.5, H25 108.0
C8: C7 142.1, H19 107.9, C23 136.8
N9: H1 101.2, H2 101.2, C17 143.9
C10: C5 136.5, H12 107.9, C14 142.2
C11: C14 137.0, C16 149.5, S20 172.1
C14: C10 142.2, C11 137.0, H22 108.0
C16: C11 149.5, H15 108.9, C17 153.7, H21 108.9
C17: O3 142.7, N9 143.9, C16 153.7, C23 150.6
C18: S4 171.3, C7 136.5, H13 107.7
S20: C5 171.1, C11 172.1
C23: S4 172.0, C8 136.8, C17 150.6

Aromatic bonds: S4:C18, S4:C23, C5:C10, C5:S20, C7:C8, C7:C18, C8:C23, C10:C14, C11:C14, C11:S20

SMILES: N[C@@](O)(Cc1cccs1)c1cccs1

Atoms in the order of the SMILES: N9, C17, O3, C16, C11, C14, C10, C5, S20, C23, C8, C7, C18, S4


C1: at (-145.0, -40.1, 77.0)
C2: at (98.5, 34.5, -170.3)
H3: at (-48.3, 140.0, 14.9)
O4: at (-222.7, 21.0, 177.6)
C5: at (-19.4, 39.6, 48.0)
O6: at (48.4, 47.6, 173.6)
H7: at (219.6, -148.9, -244.9)
H8: at (-206.5, -45.2, -12.7)
C9: at (66.0, -25.8, -55.6)
H10: at (101.3, -125.9, -33.4)
S11: at (195.8, -29.6, -300.7)
H12: at (-116.2, -141.8, 105.6)
H13: at (63.3, 134.9, -191.1)
H14: at (128.1, 99.7, 161.6)
H15: at (-162.8, 39.8, 250.4)

Bonds of each atom but hydrogen, with their lengths:
C1: O4 141.0, C5 151.6, H8 108.9, H12 109.5
C2: C9 133.6, S11 174.9, H13 108.4
O4: C1 141.0, H15 96.1
C5: C1 151.6, H3 109.6, O6 143.0, C9 149.3
O6: C5 143.0, H14 96.0
C9: C2 133.6, C5 149.3, H10 108.4
S11: C2 174.9, H7 133.8

Double bond: C2=C9

SMILES: OC[C@@H](O)/C=C/S

Atoms in the order of the SMILES: O4, C1, C5, O6, C9, C2, S11


O1: at (-287.8, 98.1, 137.7)
H2: at (-122.1, 64.2, -37.7)
H3: at (-398.5, 242.1, 319.3)
H4: at (380.7, -264.5, -260.3)
C5: at (-291.7, 235.0, 335.9)
C6: at (44.8, -89.2, -244.8)
C7: at (122.4, -91.2, -129.1)
C8: at (75.0, -28.2, -6.5)
C9: at (285.3, -214.0, -253.8)
N10: at (93.8, 25.6, 209.3)
C11: at (245.9, -155.4, -134.2)
H12: at (309.7, -159.7, -47.3)
H13: at (-246.4, 333.9, 335.6)
C14: at (-38.2, 40.5, 24.5)
C15: at (-19.1, 70.8, 161.6)
H16: at (-52.0, -41.2, -246.4)
H17: at (-271.3, 189.7, 432.7)
H18: at (35.3, -150.4, -450.1)
O19: at (154.3, -37.9, 101.9)
N20: at (212.0, -212.8, -365.3)
C21: at (93.8, -150.8, -359.0)
O22: at (-95.1, 143.6, 247.9)
C23: at (-230.6, 151.5, 228.1)

Bonds of each atom but hydrogen, with their lengths:
O1: C23 119.6
C5: H3 108.3, H13 108.8, H17 108.8, C23 149.4
C6: C7 139.3, H16 108.1, C21 138.7
C7: C6 139.3, C8 145.8, C11 139.3
C8: C7 145.8, C14 136.0, O19 134.7
C9: H4 108.1, C11 138.9, N20 133.4
N10: C15 130.6, O19 138.7
C11: C7 139.3, C9 138.9, H12 107.9
C14: H2 107.1, C8 136.0, C15 141.7
C15: N10 130.6, C14 141.7, O22 136.1
O19: C8 134.7, N10 138.7
N20: C9 133.4, C21 133.6
C21: C6 138.7, H18 108.3, N20 133.6
O22: C15 136.1, C23 137.2
C23: O1 119.6, C5 149.4, O22 137.2

Double bond: O1=C23
Aromatic bonds: C6:C7, C6:C21, C7:C11, C8:C14, C8:O19, C9:C11, C9:N20, N10:C15, N10:O19, C14:C15, N20:C21

SMILES: CC(=O)Oc1cc(-c2ccncc2)on1

Atoms in the order of the SMILES: C5, C23, O1, O22, C15, C14, C8, C7, C11, C9, N20, C21, C6, O19, N10


H1: at (-36.3, 103.5, -207.8)
C2: at (-118.0, 1.8, -44.9)
F3: at (315.8, -100.7, 90.4)
C4: at (234.9, 7.6, 102.9)
F5: at (311.0, 116.5, 73.6)
N6: at (-240.7, -62.7, 7.4)
H7: at (148.8, -15.4, -97.1)
C8: at (-122.4, 52.2, -168.0)
O9: at (-338.0, -69.8, -65.5)
H10: at (-211.6, 42.8, -227.7)
O11: at (-235.4, -105.2, 122.0)
H12: at (203.0, 15.0, 206.7)
H13: at (-28.1, 12.1, 153.1)
C14: at (121.8, -2.2, 6.9)
C15: at (-4.9, 4.5, 47.8)

Bonds of each atom but hydrogen, with their lengths:
C2: N6 148.2, C8 133.1, C15 146.3
F3: C4 135.8
C4: F3 135.8, F5 136.0, H12 108.8, C14 148.7
F5: C4 136.0
N6: C2 148.2, O9 121.8, O11 122.3
C8: H1 107.8, C2 133.1, H10 107.7
O9: N6 121.8
O11: N6 122.3
C14: C4 148.7, H7 108.3, C15 133.3
C15: C2 146.3, H13 108.1, C14 133.3

Double bonds: C2=C8, N6=O11, C14=C15

SMILES: C=C(/C=C/C(F)F)[N+](=O)[O-]

Atoms in the order of the SMILES: C8, C2, C15, C14, C4, F3, F5, N6, O11, O9


H1: at (89.4, 393.2, 25.6)
H2: at (-66.3, -177.0, -21.5)
C3: at (78.3, -401.2, 258.3)
H4: at (-10.1, 479.2, -184.2)
O5: at (-161.7, 243.0, -361.8)
C6: at (102.7, -264.7, 259.0)
C7: at (-24.2, -597.7, 153.8)
C8: at (-25.1, -238.6, 57.0)
C9: at (82.7, -38.5, 164.8)
C10: at (55.6, 293.0, 1.7)
H11: at (-7.2, 25.6, -14.5)
C12: at (1.5, -456.7, 155.9)
C13: at (84.6, 193.5, 88.7)
C14: at (-119.5, 352.9, -330.9)
C15: at (48.4, 54.6, 73.7)
N16: at (-139.8, 462.9, -408.6)
H17: at (139.3, -6.5, 251.7)
H18: at (-110.1, -418.1, -23.5)
N19: at (-45.1, -711.6, 152.0)
H20: at (-183.8, 450.0, -497.9)
C21: at (-17.6, 277.3, -121.7)
H22: at (162.3, -221.8, 338.4)
H23: at (140.5, 218.7, 178.2)
C24: at (52.3, -181.1, 158.8)
C25: at (-50.3, -374.6, 55.2)
H26: at (-54.6, 179.8, -150.6)
C27: at (-43.7, 378.5, -205.9)
H28: at (-96.4, 550.7, -387.8)
H29: at (118.1, -464.7, 336.0)

Bonds of each atom but hydrogen, with their lengths:
C3: C6 138.7, C12 139.5, H29 108.0
O5: C14 121.7
C6: C3 138.7, H22 108.2, C24 139.9
C7: C12 143.3, N19 115.8
C8: H2 108.0, C24 140.2, C25 138.3
C9: C15 134.7, H17 108.5, C24 145.9
C10: H1 108.4, C13 135.3, C21 144.3
C12: C3 139.5, C7 143.3, C25 139.9
C13: C10 135.3, C15 144.3, H23 108.5
C14: O5 121.7, N16 136.2, C27 148.4
C15: C9 134.7, H11 108.2, C13 144.3
N16: C14 136.2, H20 100.4, H28 100.1
N19: C7 115.8
C21: C10 144.3, H26 108.2, C27 134.2
C24: C6 139.9, C8 140.2, C9 145.9
C25: C8 138.3, C12 139.9, H18 108.0
C27: H4 108.4, C14 148.4, C21 134.2

Double bonds: O5=C14, C9=C15, C10=C13, C21=C27
Triple bond: C7#N19
Aromatic bonds: C3:C6, C3:C12, C6:C24, C8:C24, C8:C25, C12:C25

SMILES: N#Cc1ccc(/C=C/C=C\C=C\C(N)=O)cc1

Atoms in the order of the SMILES: N19, C7, C12, C3, C6, C24, C9, C15, C13, C10, C21, C27, C14, N16, O5, C8, C25


H1: at (-119.5, -299.4, 59.1)
H2: at (-100.5, -287.5, -115.7)
C3: at (163.7, 74.5, 1.0)
C4: at (-159.1, 31.1, -162.6)
H5: at (203.0, 215.0, 254.2)
H6: at (-151.6, -42.8, 232.1)
H7: at (55.1, 312.1, 263.4)
C8: at (-148.7, -242.0, -29.0)
C9: at (85.7, -60.1, 6.9)
H10: at (-294.4, -10.3, 134.6)
Si11: at (-101.8, -61.6, -10.7)
H12: at (257.2, 66.4, 56.8)
S13: at (88.1, 231.9, 43.2)
C14: at (189.0, 50.5, -148.9)
H15: at (110.8, -122.3, 93.3)
H16: at (286.5, 78.8, -187.9)
C17: at (159.5, -99.0, -124.9)
H18: at (250.6, -155.4, -105.3)
H19: at (-256.5, -253.1, -41.4)
H20: at (43.5, 135.5, 259.9)
H21: at (111.3, 96.9, -209.3)
H22: at (-266.9, 19.2, -174.6)
C23: at (-186.8, 6.5, 141.3)
H24: at (-111.7, -6.7, -253.2)
C25: at (98.9, 221.3, 222.7)
H26: at (102.2, -150.9, -201.7)
H27: at (-169.9, 113.7, 151.4)
H28: at (-137.7, 137.7, -154.5)

Bonds of each atom but hydrogen, with their lengths:
C3: C9 155.7, H12 109.2, S13 179.6, C14 153.9
C4: Si11 186.9, H22 109.1, H24 109.0, H28 109.0
C8: H1 109.1, H2 109.1, Si11 187.3, H19 109.1
C9: C3 155.7, Si11 188.3, H15 109.4, C17 156.0
Si11: C4 186.9, C8 187.3, C9 188.3, C23 187.0
S13: C3 179.6, C25 180.1
C14: C3 153.9, H16 108.8, C17 154.3, H21 108.8
C17: C9 156.0, C14 154.3, H18 108.9, H26 109.0
C23: H6 109.2, H10 109.1, Si11 187.0, H27 109.0
C25: H5 108.9, H7 108.7, S13 180.1, H20 108.7

SMILES: CS[C@@H]1CC[C@@H]1[Si](C)(C)C

Atoms in the order of the SMILES: C25, S13, C3, C14, C17, C9, Si11, C4, C23, C8


H1: at (-110.3, 132.7, -110.8)
O2: at (-24.0, 80.5, -301.0)
C3: at (88.0, -58.9, -160.8)
C4: at (-123.2, 105.7, 103.1)
N5: at (-82.5, 43.5, 213.8)
O6: at (67.4, -16.0, -279.5)
C7: at (68.4, -84.0, 78.1)
H8: at (144.6, -160.6, 72.9)
H9: at (-199.8, 180.8, 116.6)
H10: at (44.1, -99.6, 290.5)
H11: at (163.9, -135.9, -159.9)
C12: at (-74.0, 79.9, -24.5)
C13: at (25.1, -18.1, -38.0)
C14: at (12.2, -50.1, 199.8)

Bonds of each atom but hydrogen, with their lengths:
O2: O6 134.6
C3: O6 127.9, H11 108.1, C13 143.9
C4: N5 133.3, H9 108.1, C12 139.2
N5: C4 133.3, C14 133.9
O6: O2 134.6, C3 127.9
C7: H8 108.2, C13 140.3, C14 138.3
C12: H1 107.5, C4 139.2, C13 140.0
C13: C3 143.9, C7 140.3, C12 140.0
C14: N5 133.9, C7 138.3, H10 108.1

Double bond: C3=O6
Aromatic bonds: C4:N5, C4:C12, N5:C14, C7:C13, C7:C14, C12:C13

SMILES: [O-]/[O+]=C\c1ccncc1

Atoms in the order of the SMILES: O2, O6, C3, C13, C7, C14, N5, C4, C12